# Interaction energies of CC#CF and chlorobenzene (Clc1ccccc1), C···C, computed (isolated molecules, molecules kept rigid in the shapes that they have in contact, zero with the same shapes far apart, from a machine-learned potential, ±0.1 kcal/mol)

distance (Å): energy (kcal/mol)
3.14: -1.3
3.34: -2.6
3.54: -2.8
3.74: -2.7
3.94: -2.4
4.24: -1.8
4.54: -1.4
5.04: -0.8
5.54: -0.5
6.54: -0.2
7.54: -0.1
9.54: 0.0